Enthalpies of homolysis of CP(C)CC=[N+]=[N-], calculated (isolated molecules, 298.15 K, ±0.4 kcal/mol)

| bond | radicals formed | enthalpy of homolysis (kcal/mol) |
| --- | --- | --- |
| C-P | [CH3] + C[P]CC=[N+]=[N-] | 74.5 |
| C-P | C[P]C + [CH2]C=[N+]=[N-] | 55.2 |
| C-C | [CH2]P(C)C + [CH]=[N+]=[N-] | 81.3 |
| C-H | [CH2]P(C)CC=[N+]=[N-] + [H] | 97.2 |
| C-H | CP(C)[CH]C=[N+]=[N-] + [H] | 80.8 |
| C-H | CP(C)C[C]=[N+]=[N-] + [H] | 93.9 |